Calculated conformers (gas phase, atoms numbered as in the SMILES, hydrogens last, machine-learned potential, ±0.4 kJ/mol):

**c1nnnn1CC[C@H]1C[C@@H]2CCO[C@H]21**

conformer: shape | energy above the lowest (kJ/mol)
1: N4-N5-C6-C7 -73°; N5-C6-C7-C8 -49°; C6-C7-C8-C9 -152° | 0.00
2: N4-N5-C6-C7 76°; N5-C6-C7-C8 179°; C6-C7-C8-C9 -165° | 6.88
3: N4-N5-C6-C7 73°; N5-C6-C7-C8 176°; C6-C7-C8-C9 -166° | 6.95
4: N4-N5-C6-C7 -73°; N5-C6-C7-C8 -176°; C6-C7-C8-C9 -162° | 9.67
5: N4-N5-C6-C7 89°; N5-C6-C7-C8 -66°; C6-C7-C8-C9 -165° | 9.78

**CCO[C@H](CO)C[C@H]1CS[C@@H](C)[C@H]1S(N)(=O)=O**

1: C1-C2-O3-C4 -178°; C2-O3-C4-C5 -139°; O3-C4-C5-O6 58°; C4-C5-O6-H26 -53°; O3-C4-C7-C8 66°; hydrogen bond N15-H···O3 2.19 Å | 0.00
2: C1-C2-O3-C4 -172°; C2-O3-C4-C5 -77°; O3-C4-C5-O6 -54°; C4-C5-O6-H26 44°; O3-C4-C7-C8 -50°; hydrogen bond O6-H···O3 2.28 Å | 3.75
3: C1-C2-O3-C4 -85°; C2-O3-C4-C5 -88°; O3-C4-C5-O6 -57°; C4-C5-O6-H26 47°; O3-C4-C7-C8 -60° | 10.77
4: C1-C2-O3-C4 -74°; C2-O3-C4-C5 -138°; O3-C4-C5-O6 60°; C4-C5-O6-H26 -55°; O3-C4-C7-C8 -163° | 13.25
5: C1-C2-O3-C4 -179°; C2-O3-C4-C5 -86°; O3-C4-C5-O6 178°; C4-C5-O6-H26 -63°; O3-C4-C7-C8 -58° | 15.10

**CCO[C@H](CO)C[C@@H]1CS[C@H](C)[C@H]1S(N)(=O)=O**

1: C1-C2-O3-C4 173°; C2-O3-C4-C5 -166°; O3-C4-C5-O6 -53°; C4-C5-O6-H26 52°; O3-C4-C7-C8 63° | 0.00
2: C1-C2-O3-C4 -176°; C2-O3-C4-C5 -79°; O3-C4-C5-O6 -53°; C4-C5-O6-H26 43°; O3-C4-C7-C8 -51°; hydrogen bond O6-H···O3 2.26 Å | 0.34
3: C1-C2-O3-C4 -172°; C2-O3-C4-C5 -75°; O3-C4-C5-O6 -53°; C4-C5-O6-H26 38°; O3-C4-C7-C8 -53°; hydrogen bond O6-H···O3 2.25 Å | 3.89
4: C1-C2-O3-C4 175°; C2-O3-C4-C5 -160°; O3-C4-C5-O6 62°; C4-C5-O6-H26 -53°; O3-C4-C7-C8 66° | 5.72
5: C1-C2-O3-C4 175°; C2-O3-C4-C5 48°; O3-C4-C5-O6 163°; C4-C5-O6-H26 175°; O3-C4-C7-C8 -78°; hydrogen bond N15-H···O3 2.04 Å | 7.06

**CN(C)C/C=N/O**

1: C1-N2-C4-C5 70°; N2-C4-C5-N6 -122°; C5-N6-O7-H17 -179° | 0.00
2: C1-N2-C4-C5 62°; N2-C4-C5-N6 -114°; C5-N6-O7-H17 179° | 6.12
3: C1-N2-C4-C5 -72°; N2-C4-C5-N6 -120°; C5-N6-O7-H17 -179° | 7.98
4: C1-N2-C4-C5 65°; N2-C4-C5-N6 0°; C5-N6-O7-H17 180° | 12.40

**CN(C)C/C=N\O**

1: C1-N2-C4-C5 -166°; N2-C4-C5-N6 -169°; C5-N6-O7-H17 180° | 0.00
2: C1-N2-C4-C5 171°; N2-C4-C5-N6 -41°; C5-N6-O7-H17 14°; hydrogen bond O7-H···N2 1.81 Å | 3.65
3: C1-N2-C4-C5 -63°; N2-C4-C5-N6 -102°; C5-N6-O7-H17 -178° | 7.04

**O[C@H](/C=C/Br)c1ccccc1**

1: H12-O1-C2-C3 170°; O1-C2-C3-C4 -3°; O1-C2-C6-C7 -123° | 0.00
2: H12-O1-C2-C3 -179°; O1-C2-C3-C4 -133°; O1-C2-C6-C7 -140° | 2.11
3: H12-O1-C2-C3 169°; O1-C2-C3-C4 122°; O1-C2-C6-C7 -135° | 3.54
4: H12-O1-C2-C3 -49°; O1-C2-C3-C4 -119°; O1-C2-C6-C7 -151° | 7.34